# Reaction thermochemistry (calculated, gas phase, 298.15 K, ±0.7 kcal/mol)

reaction	ΔH (kcal/mol)	ΔG (kcal/mol)	log10 K
C#CCCC(Br)Br + chlorine, ClCl → C#CCCC(Cl)(Br)Br + hydrogen chloride, Cl	-22.6	-21.9	16.1
C#CCCCC(Br)C(C)C + hydrogen, [H][H] → C=CCCCC(Br)C(C)C	-39.5	-30.7	22.5
C#CCCCC(Br)CC(C)=O + chlorine, ClCl → C#CCCC(Cl)C(Br)CC(C)=O + hydrogen chloride, Cl	-30.5	-29.9	21.9
C#CCCCCBr + methane, C → ethylacetylene, C#CCC + CCCBr	3.3	0.8	-0.6
C=C(C)C(Br)CC + 1,3-butadiene, C=CC=C → CCC(Br)C1(C)CC=CCC1	-37.0	-21.6	15.8
C=C(C)CCC(Br)Cc1ccccc1 + 1,3-butadiene, C=CC=C → CC1(CCC(Br)Cc2ccccc2)CC=CCC1	-36.1	-20.1	14.7
C=C(C)CCC(Br)NC(C)=O + 1,3-butadiene, C=CC=C → CC(=O)NC(Br)CCC1(C)CC=CCC1	-37.8	-22.1	16.2
C=C(C)CCC(Br)c1ccccc1 + hydrogen chloride, Cl → CC(C)(Cl)CCC(Br)c1ccccc1	-16.8	-5.6	4.1
C=CC(Br)CCC(C)C + methane, C → C=CC(Br)CC + isobutane, CC(C)C	2.4	0.5	-0.4
C=CC(Br)CCS(C)(=O)=O + chlorine, ClCl → C=CC(Br)CC(Cl)S(C)(=O)=O + hydrogen chloride, Cl	-25.4	-24.7	18.1
C=CCC(Br)CCOC + 1,3-butadiene, C=CC=C → COCCC(Br)CC1CC=CCC1	-40.2	-25.0	18.3
C=CCCC(Br)c1ccc(N)cc1 + chlorine, ClCl → C=CCCC(Br)c1ccc(N)c(Cl)c1 + hydrogen chloride, Cl	-30.5	-29.5	21.7